Reaction enthalpies from bond strengths (computed, isolated molecules, 298.15 K, bond dissociation enthalpies in kJ/mol, ±2 kJ/mol)

C#CC1COC(C#N)C1 + OO (hydrogen peroxide) → N#CO + C#CC1COC(O)C1; broken C-C in C#CC1COC(C#N)C1 468, O-O in OO (hydrogen peroxide) 210; formed C-O in N#CO 492, C-O in C#CC1COC(O)C1 413; ΔH 678 - 905 = -227 kJ/mol

C#CC1COC(CN)C1 + OO (hydrogen peroxide) → C#CO (hydroxyacetylene) + NCC1CC(O)CO1; broken C-C in C#CC1COC(CN)C1 517, O-O in OO (hydrogen peroxide) 210; formed C-O in C#CO (hydroxyacetylene) 512, C-O in NCC1CC(O)CO1 411; ΔH 727 - 923 = -196 kJ/mol